**Tautomers (calculated, isolated molecules, 298.15 K, ±1.7 kJ/mol)**

tautomer A: tautomer B; ΔH (A to B) (kJ/mol); ΔG (A to B) (kJ/mol); B at equilibrium (%)
CCC(O)C=C(O)OC: CCC(O)CC(=O)OC; -105; -107; >99
CCC(O)C=C(N)O: CCC(O)CC(N)=O; -97; -99; >99
CCC(O)CC(=N)O: CCC(O)CC(N)=O; -57; -59; >99
C=C(O)OCC(O)CC: CCC(O)COC(C)=O; -112; -114; >99
CCCC(O)C=C(O)OC: CCCC(O)CC(=O)OC; -112; -114; >99
CCCC(O)C=C(C)O: CCCC(O)CC(C)=O; -47; -48; >99
C=C(O)CC(O)CCC: CCCC(O)CC(C)=O; -52; -56; >99
C=C(O)OCC(O)CCC: CCCC(O)COC(C)=O; -108; -110; >99
CN(C)CC(O)C=C(N)O: CN(C)CC(O)CC(N)=O; -88; -89; >99
CN(C)CC(O)CC(=N)O: CN(C)CC(O)CC(N)=O; -49; -51; >99
CN(C)CC(O)C=[N+]([O-])O: CN(C)CC(O)C[N+](=O)[O-]; -50; -49; >99